# Calculated geometry and vibrations (gas phase, Å, at the energy minimum)

## C#C[C@@]1([C@H](N)NC(C)=O)CC[C@H](F)S1, C9H13FN2OS

Harmonic vibrations (cm^-1): 39, 50, 55, 69, 92, 121, 128, 162, 188, 213, 278, 314, 326, 353, 378, 405, 431, 442, 446, 478, 529, 606, 619, 620, 643, 653, 666, 729, 751, 830, 886, 899, 949, 977, 981, 994, 1026, 1041, 1060, 1094, 1105, 1146, 1172, 1198, 1222, 1260, 1272, 1294, 1342, 1358, 1366, 1374, 1409, 1425, 1477, 1479, 1488, 1496, 1535, 1656, 1743, 2158, 3057, 3061, 3076, 3108, 3115, 3122, 3134, 3143, 3161, 3457, 3494, 3584, 3618
Zero-point energy: 5.866 eV
Entropy at 298.15 K (vibrations below 60 cm^-1 counted as 60): 518.3 J/(mol K)
Rotational constants (GHz): 0.969, 0.400, 0.363

27
C#C[C@@]1([C@H](N)NC(C)=O)CC[C@H](F)S1 C9H13FN2OS
C 0.56 -2.23 -2.23
S 1.37 0.18 -1.45
H -0.45 3.77 1.48
H 1.20 3.76 2.11
C -0.05 -0.17 0.90
H 2.09 -1.11 -3.33
C 0.20 3.36 2.25
F 2.85 -1.98 -1.70
H -0.98 -0.69 2.60
H -0.18 -1.90 -2.96
N -0.06 1.28 1.02
C -1.32 -0.01 -1.20
C 1.78 -1.35 -2.32
C -2.34 0.43 -1.66
H -0.94 -2.53 -0.66
H 0.83 -3.26 -2.44
N -1.10 -0.86 1.61
H -0.54 1.82 0.33
H 0.72 -2.45 -0.09
H 0.90 -0.52 1.30
C 0.28 1.86 2.21
C 0.02 -2.05 -0.82
H -2.01 -0.49 1.34
O 0.66 1.19 3.16
C -0.10 -0.54 -0.59
H -0.16 3.67 3.23
H -3.24 0.82 -2.09

## CS(=O)(=O)C[C@@H](C=O)C(F)(F)F, C5H7F3O3S

Harmonic vibrations (cm^-1): 30, 55, 67, 114, 129, 187, 198, 219, 245, 287, 312, 347, 374, 433, 482, 510, 538, 576, 642, 679, 740, 782, 833, 880, 952, 984, 989, 1017, 1128, 1149, 1171, 1202, 1236, 1285, 1295, 1349, 1358, 1373, 1388, 1422, 1456, 1459, 1471, 1786, 3005, 3066, 3073, 3088, 3153, 3168, 3195
Zero-point energy: 3.526 eV
Entropy at 298.15 K (vibrations below 60 cm^-1 counted as 60): 465.4 J/(mol K)
Rotational constants (GHz): 1.451, 0.522, 0.457

19
CS(=O)(=O)C[C@@H](C=O)C(F)(F)F C5H7F3O3S
C -0.48 0.64 0.19
F 0.19 2.57 -1.84
F -1.01 0.97 -2.63
C 0.65 -1.03 -1.35
H -0.52 -2.12 1.40
O 1.54 -0.21 1.62
H -0.70 1.69 0.32
C -0.72 -1.38 2.16
H -1.78 -1.15 2.24
O -0.05 -1.90 -0.89
C 0.19 1.27 -2.14
C 0.53 0.43 -0.93
O -0.26 1.10 2.74
S 0.15 0.11 1.79
H 1.52 0.75 -0.60
F 1.09 1.09 -3.11
H -1.41 0.10 -0.01
H 1.43 -1.25 -2.09
H -0.33 -1.69 3.13

## COC(=O)[C@@H]1COC(=O)[C@@H]1c1ccc(N)cc1, C12H13NO4

Harmonic vibrations (cm^-1): 32, 45, 60, 69, 99, 126, 154, 160, 181, 210, 240, 280, 286, 331, 365, 392, 415, 418, 454, 509, 551, 590, 614, 648, 686, 696, 726, 757, 778, 816, 829, 846, 854, 898, 916, 952, 971, 972, 1034, 1052, 1059, 1078, 1094, 1123, 1149, 1185, 1185, 1207, 1212, 1218, 1230, 1240, 1271, 1274, 1312, 1323, 1352, 1366, 1379, 1421, 1474, 1480, 1497, 1507, 1534, 1561, 1632, 1658, 1677, 1797, 1853, 3064, 3076, 3088, 3118, 3148, 3151, 3169, 3170, 3182, 3186, 3188, 3570, 3674
Zero-point energy: 6.518 eV
Entropy at 298.15 K (vibrations below 60 cm^-1 counted as 60): 525.1 J/(mol K)
Rotational constants (GHz): 0.589, 0.428, 0.300

30
COC(=O)[C@@H]1COC(=O)[C@@H]1c1ccc(N)cc1 C12H13NO4
C -0.52 -0.93 1.20
C 1.07 -2.64 0.58
H -1.16 2.95 -0.11
C 1.16 2.41 1.40
O 1.62 3.06 0.29
C -0.46 2.14 -0.32
O -0.65 0.72 -2.25
H -0.92 -3.04 1.29
H 1.38 1.94 -1.44
H -3.96 -0.35 -1.05
C -0.02 1.52 1.02
O 1.66 2.56 2.47
H -1.50 -0.67 1.56
C -3.00 -0.20 -1.54
H 0.65 -4.61 0.34
C -1.13 1.16 -1.24
H -0.78 1.62 1.79
C 2.00 -1.64 0.30
C -0.19 -2.27 1.04
C 0.40 0.07 0.91
H 2.99 -1.91 -0.04
C 1.67 -0.30 0.46
N 1.43 -3.99 0.47
H 2.42 0.45 0.25
H -3.13 0.13 -2.57
H 2.16 -4.17 -0.19
H -2.41 -1.11 -1.52
O -2.34 0.82 -0.77
C 0.84 2.69 -0.87
H 0.72 3.58 -1.47